Molecules relaxed and distorted: computed positions (bohr); atoms in the order of the SMILES, hydrogens last

# CS(=O)(=O)[C@@H]1CC[C@H](O)CC1

Relaxed:
atom x y z
C1 -0.760 5.117 1.897
S2 -1.256 4.204 -1.279
O3 -3.896 4.519 -1.821
O4 0.595 5.482 -2.797
C5 -0.573 0.905 -1.391
C6 -2.338 -0.643 0.280
C7 -1.811 -3.454 -0.097
C8 0.941 -4.093 0.415
O9 1.351 -3.643 3.042
C10 2.698 -2.484 -1.204
C11 2.200 0.336 -0.853
H12 -2.077 4.125 3.117
H13 1.189 4.760 2.429
H14 -1.145 7.136 1.930
H15 -0.987 0.499 -3.382
H16 -2.015 -0.170 2.261
H17 -4.297 -0.205 -0.172
H18 -3.007 -4.576 1.146
H19 -2.253 -3.989 -2.042
H20 1.261 -6.093 -0.002
H21 3.049 -4.132 3.447
H22 4.662 -2.915 -0.737
H23 2.426 -3.001 -3.186
H24 3.399 1.452 -2.098
H25 2.643 0.857 1.093

0.3993 hartree higher:
atom x y z
C1 -0.662 5.108 1.937
S2 -1.108 4.305 -1.035
O3 -3.791 4.163 -1.836
O4 0.561 5.405 -2.830
C5 -0.313 0.868 -1.602
C6 -2.111 -0.475 0.561
C7 -1.821 -3.189 -0.199
C8 1.067 -3.435 0.441
O9 1.633 -3.877 3.207
C10 2.651 -2.424 -1.236
C11 2.153 0.516 -1.005
H12 -2.230 4.178 3.220
H13 1.300 4.622 2.367
H14 -1.149 7.212 2.102
H15 -1.205 0.314 -3.500
H16 -1.952 0.003 1.955
H17 -4.358 -0.083 -0.228
H18 -2.755 -4.691 1.218
H19 -2.135 -3.805 -1.853
H20 1.034 -6.085 -0.117
H21 3.247 -3.805 3.698
H22 4.788 -2.846 -0.520
H23 2.223 -3.057 -3.347
H24 3.351 1.309 -1.963
H25 2.498 0.941 1.074

# COC(=O)[C@H](CF)N=O

0.1641 hartree higher:
atom x y z
C1 -4.535 1.612 -1.118
O2 -1.857 1.611 -0.645
C3 -0.998 -0.458 -0.557
O4 -1.813 -2.697 -0.910
C5 2.006 0.137 -0.012
C6 3.537 -2.210 0.785
F7 5.807 -2.216 0.746
N8 2.056 1.448 2.927
O9 3.102 3.399 2.454
H10 -5.248 3.583 -1.052
H11 -4.389 0.780 -3.222
H12 -5.591 0.123 0.005
H13 2.928 1.279 -1.176
H14 3.204 -3.813 -0.909
H15 2.652 -3.337 1.964

Relaxed:
atom x y z
C1 -4.648 1.623 -1.079
O2 -2.002 1.821 -0.507
C3 -0.773 -0.374 -0.448
O4 -1.715 -2.406 -0.843
C5 1.987 0.043 0.188
C6 3.323 -2.459 0.507
F7 5.872 -1.994 0.845
N8 2.087 1.409 2.680
O9 3.140 3.416 2.558
H10 -5.352 3.545 -1.067
H11 -4.905 0.761 -2.925
H12 -5.593 0.485 0.344
H13 2.887 1.217 -1.246
H14 3.073 -3.625 -1.164
H15 2.618 -3.457 2.160

# C=COC[Si](C)(C)C

0.0127 hartree higher:
atom x y z
C1 2.242 5.808 -2.834
C2 3.486 3.741 -2.096
O3 2.589 1.652 -1.000
C4 -0.195 1.526 -0.654
Si5 -0.885 -1.631 0.824
C6 0.241 -4.212 -1.259
C7 0.717 -1.756 3.936
C8 -4.464 -1.692 1.223
H9 3.238 7.298 -3.718
H10 0.157 5.868 -2.748
H11 5.495 3.625 -2.244
H12 -0.805 3.028 0.530
H13 -1.051 1.688 -2.545
H14 -0.568 -4.156 -3.121
H15 2.312 -4.204 -1.451
H16 -0.274 -6.082 -0.378
H17 2.624 -1.580 3.805
H18 0.087 -0.275 5.213
H19 0.225 -3.533 4.950
H20 -5.058 -0.149 2.343
H21 -5.341 -1.573 -0.724
H22 -4.997 -3.517 2.061

Relaxed:
atom x y z
C1 2.190 5.743 -2.909
C2 3.501 3.754 -2.085
O3 2.592 1.625 -0.996
C4 -0.088 1.499 -0.687
Si5 -0.898 -1.619 0.843
C6 0.234 -4.225 -1.237
C7 0.680 -1.777 3.986
C8 -4.410 -1.704 1.190
H9 3.211 7.299 -3.737
H10 0.161 5.873 -2.787
H11 5.536 3.665 -2.223
H12 -0.731 3.090 0.476
H13 -1.014 1.691 -2.531
H14 -0.633 -4.122 -3.105
H15 2.275 -4.110 -1.482
H16 -0.210 -6.072 -0.436
H17 2.726 -1.645 3.770
H18 0.074 -0.232 5.209
H19 0.254 -3.550 4.950
H20 -5.082 -0.146 2.361
H21 -5.348 -1.571 -0.642
H22 -5.019 -3.462 2.076

# COCC(=O)/C=C\B(O)O

0.0140 hartree higher:
atom x y z
C1 2.355 3.983 2.743
O2 1.933 4.511 0.140
C3 -0.501 4.026 -0.670
C4 -1.024 1.173 -0.805
O5 -3.331 0.537 -0.495
C6 0.953 -0.550 -1.410
C7 0.941 -3.086 -1.389
B8 -1.303 -5.048 -0.888
O9 -3.776 -4.500 -0.415
O10 -0.517 -7.573 -0.803
H11 4.220 4.518 3.194
H12 1.026 5.065 3.910
H13 2.046 1.954 3.191
H14 -1.902 4.912 0.661
H15 -0.674 4.782 -2.479
H16 2.728 0.359 -1.732
H17 2.682 -3.964 -1.764
H18 -3.994 -2.624 -0.522
H19 -1.967 -8.697 -0.463

Relaxed:
atom x y z
C1 2.332 4.003 2.763
O2 1.979 4.520 0.165
C3 -0.496 3.985 -0.618
C4 -1.122 1.178 -0.783
O5 -3.330 0.548 -0.541
C6 0.997 -0.554 -1.339
C7 0.921 -3.098 -1.377
B8 -1.288 -5.038 -0.852
O9 -3.736 -4.461 -0.461
O10 -0.532 -7.504 -0.828
H11 4.251 4.553 3.231
H12 1.003 5.088 3.914
H13 2.087 1.992 3.177
H14 -1.904 4.866 0.611
H15 -0.710 4.765 -2.515
H16 2.765 0.409 -1.713
H17 2.714 -3.995 -1.821
H18 -3.996 -2.641 -0.514
H19 -1.932 -8.610 -0.501

# CO/C=C/OCC(F)F

Relaxed:
atom x y z
C1 -4.552 -2.399 -3.372
O2 -3.624 0.101 -3.259
C3 -1.658 0.487 -1.647
C4 -0.585 -1.266 -0.175
O5 1.394 -0.867 1.443
C6 2.330 1.613 1.536
C7 4.443 1.629 3.438
F8 3.517 1.334 5.804
F9 5.597 3.921 3.346
H10 -6.085 -2.387 -4.731
H11 -3.079 -3.704 -3.996
H12 -5.263 -3.005 -1.531
H13 -1.052 2.433 -1.690
H14 -1.184 -3.210 -0.115
H15 0.878 2.956 2.140
H16 3.081 2.199 -0.299
H17 5.845 0.162 3.107

0.2006 hartree higher:
atom x y z
C1 -4.784 -2.308 -3.504
O2 -3.855 0.182 -3.621
C3 -1.719 0.529 -1.585
C4 -0.857 -1.315 -0.091
O5 1.442 -0.997 1.577
C6 2.074 1.821 1.833
C7 4.361 1.701 3.347
F8 3.296 1.503 5.868
F9 5.959 3.773 3.531
H10 -6.084 -2.124 -4.646
H11 -2.955 -3.671 -4.092
H12 -5.293 -2.758 -1.815
H13 -1.228 2.529 -1.643
H14 -1.314 -2.854 -0.292
H15 0.950 3.227 2.141
H16 3.046 2.284 -0.266
H17 5.784 0.215 3.131

# N#C[C@H]1C[C@@H]1/C=C/C(N)=O

0.0787 hartree higher:
atom x y z
N1 -2.520 4.838 -6.404
C2 -2.387 2.983 -5.229
C3 -2.334 0.796 -3.779
C4 -0.009 -1.080 -4.294
C5 0.112 0.648 -2.043
C6 0.027 -0.581 0.474
C7 0.892 -0.061 2.470
C8 0.596 -1.397 4.919
N9 2.070 -0.484 6.933
O10 -0.661 -3.234 5.125
H11 -3.912 0.013 -2.998
H12 1.157 -0.558 -6.169
H13 -0.354 -3.052 -4.153
H14 1.463 2.071 -2.153
H15 -1.304 -2.264 0.515
H16 2.452 1.507 2.385
H17 3.085 1.061 6.832
H18 1.806 -1.074 8.540

Relaxed:
atom x y z
N1 -2.592 4.841 -6.434
C2 -2.409 3.005 -5.261
C3 -2.121 0.734 -3.799
C4 -0.047 -1.084 -4.481
C5 0.219 0.496 -2.138
C6 -0.089 -0.696 0.345
C7 1.124 0.018 2.435
C8 0.658 -1.343 4.849
N9 1.978 -0.438 6.861
O10 -0.769 -3.138 5.023
H11 -3.857 -0.037 -3.055
H12 1.123 -0.605 -6.080
H13 -0.457 -3.067 -4.237
H14 1.520 2.068 -2.243
H15 -1.391 -2.275 0.500
H16 2.449 1.579 2.411
H17 3.014 1.142 6.740
H18 1.648 -1.204 8.562